**Conformers (computed, isolated molecules, atoms numbered as in the SMILES, hydrogens last, ±0.1 kcal/mol)**

**C=C[C@H](C#N)N/C=C\c1ccc(C)cc1**

conformer	shape	ΔE (kcal/mol)
1	C1-C2-C3-C4 3°; C2-C3-N6-C7 -168°; C3-N6-C7-C8 -138°; C7-C8-C9-C10 -130°	0.00
2	C1-C2-C3-C4 0°; C2-C3-N6-C7 67°; C3-N6-C7-C8 151°; C7-C8-C9-C10 -145°	0.10
3	C1-C2-C3-C4 0°; C2-C3-N6-C7 61°; C3-N6-C7-C8 138°; C7-C8-C9-C10 -52°	0.55
4	C1-C2-C3-C4 137°; C2-C3-N6-C7 -170°; C3-N6-C7-C8 -150°; C7-C8-C9-C10 -37°	0.78
5	C1-C2-C3-C4 139°; C2-C3-N6-C7 74°; C3-N6-C7-C8 154°; C7-C8-C9-C10 -145°	1.27

**C=C[C@H](C#N)N/C=C/c1ccc([N+](=O)[O-])cc1**

conformer	shape	ΔE (kcal/mol)
1	C1-C2-C3-C4 5°; C2-C3-N6-C7 -171°; C3-N6-C7-C8 8°; C7-C8-C9-C10 -22°; C11-C12-N13-O14 1°	0.00
2	C1-C2-C3-C4 142°; C2-C3-N6-C7 -173°; C3-N6-C7-C8 10°; C7-C8-C9-C10 -20°; C11-C12-N13-O14 -179°	1.34
3	C1-C2-C3-C4 0°; C2-C3-N6-C7 63°; C3-N6-C7-C8 152°; C7-C8-C9-C10 -175°; C11-C12-N13-O14 -1°	1.46
4	C1-C2-C3-C4 -12°; C2-C3-N6-C7 70°; C3-N6-C7-C8 -9°; C7-C8-C9-C10 -161°; C11-C12-N13-O14 0°	1.59

**C=C[C@H](C)N/C=C/B(O)O**

conformer	shape	ΔE (kcal/mol)
1	C1-C2-C3-C4 -109°; C2-C3-N5-C6 -78°; C3-N5-C6-C7 9°; C6-C7-B8-O9 -180°; C7-B8-O9-H21 1°	0.00
2	C1-C2-C3-C4 137°; C2-C3-N5-C6 -162°; C3-N5-C6-C7 11°; C6-C7-B8-O9 1°; C7-B8-O9-H21 -180°	0.23
3	C1-C2-C3-C4 1°; C2-C3-N5-C6 -160°; C3-N5-C6-C7 10°; C6-C7-B8-O9 -1°; C7-B8-O9-H21 -1°	1.47
4	C1-C2-C3-C4 -118°; C2-C3-N5-C6 -158°; C3-N5-C6-C7 -9°; C6-C7-B8-O9 1°; C7-B8-O9-H21 180°	3.37
5	C1-C2-C3-C4 -120°; C2-C3-N5-C6 -66°; C3-N5-C6-C7 159°; C6-C7-B8-O9 180°; C7-B8-O9-H21 -180°	3.88

**C=C[C@H](C)N/C=C/C#CC**

conformer	shape	ΔE (kcal/mol)
1	C1-C2-C3-C4 119°; C2-C3-N5-C6 -74°; C3-N5-C6-C7 -3°	0.00
2	C1-C2-C3-C4 0°; C2-C3-N5-C6 -163°; C3-N5-C6-C7 13°	0.29
3	C1-C2-C3-C4 -120°; C2-C3-N5-C6 -157°; C3-N5-C6-C7 -11°	0.56
4	C1-C2-C3-C4 -121°; C2-C3-N5-C6 -63°; C3-N5-C6-C7 151°	0.91
5	C1-C2-C3-C4 134°; C2-C3-N5-C6 -162°; C3-N5-C6-C7 -147°	0.96

**C=C[C@H](C)N/C=C\C#CC**

conformer	shape	ΔE (kcal/mol)
1	C1-C2-C3-C4 -119°; C2-C3-N5-C6 -65°; C3-N5-C6-C7 -152°	0.00
2	C1-C2-C3-C4 -121°; C2-C3-N5-C6 -64°; C3-N5-C6-C7 154°	0.33
3	C1-C2-C3-C4 -120°; C2-C3-N5-C6 -64°; C3-N5-C6-C7 153°	0.33
4	C1-C2-C3-C4 132°; C2-C3-N5-C6 -161°; C3-N5-C6-C7 -151°	0.42
5	C1-C2-C3-C4 -2°; C2-C3-N5-C6 -162°; C3-N5-C6-C7 -152°	0.51

**C=C[C@H](C)N/C=C/C(C)(C)C**

conformer	shape	ΔE (kcal/mol)
1	C1-C2-C3-C4 -115°; C2-C3-N5-C6 -64°; C3-N5-C6-C7 -17°; C6-C7-C8-C9 119°	0.00
2	C1-C2-C3-C4 -119°; C2-C3-N5-C6 -156°; C3-N5-C6-C7 -12°; C6-C7-C8-C9 119°	0.19
3	C1-C2-C3-C4 -123°; C2-C3-N5-C6 -61°; C3-N5-C6-C7 145°; C6-C7-C8-C9 -117°	0.27
4	C1-C2-C3-C4 -2°; C2-C3-N5-C6 -167°; C3-N5-C6-C7 -143°; C6-C7-C8-C9 117°	0.38
5	C1-C2-C3-C4 133°; C2-C3-N5-C6 -167°; C3-N5-C6-C7 -142°; C6-C7-C8-C9 -4°	0.41